# Electron affinities of radicals (computed, isolated molecules, 298.15 K, machine-learned potential, ±0.03 eV)

radical	anion	electron affinity (eV)
CC(=O)[CH]C1CCC=CC1c1ccc(C)cc1	CC(=O)[CH-]C1CCC=CC1c1ccc(C)cc1	1.966
[CH2]C(=O)CC1CCC=CC1c1ccc(C)cc1	[CH2-]C(=O)CC1CCC=CC1c1ccc(C)cc1	2.037
[O]c1ccc(Br)o1	[O-]c1ccc(Br)o1	2.052
CCOC1CCC[C]1S(=O)(=O)Nc1ncsn1	CCOC1CCC[C-]1S(=O)(=O)Nc1ncsn1	2.282
CCOC1CCCC1S(=O)(=O)[N]c1ncsn1	CCOC1CCCC1S(=O)(=O)[N-]c1ncsn1	3.793